Computed positions (Å) and forces (eV/Å, ±0.009), a distorted molecule. Atoms in the order of the SMILES, hydrogens last

# CSC[C@@H](C=O)NC(C)=O

Energy above the relaxed shape: 0.29 eV

atom x y z Fx Fy Fz
C1 2.17 -0.62 2.24 -2.34 -0.62 -1.67
S2 0.57 -1.55 2.38 0.83 -0.01 0.45
C3 -0.49 -0.56 1.33 1.72 1.11 -0.20
C4 -0.24 -0.84 -0.18 -0.65 0.44 0.36
C5 -0.90 -2.12 -0.52 0.84 -1.35 0.72
O6 -1.71 -2.27 -1.39 -0.86 0.22 -0.86
N7 -0.80 0.20 -0.98 -0.40 0.56 -0.66
C8 -0.19 1.39 -1.14 2.29 0.63 1.30
C9 -0.77 2.36 -2.14 -1.06 -0.02 0.83
O10 0.85 1.66 -0.47 -1.90 -0.40 -1.34
H11 2.01 0.37 2.57 -0.03 1.09 0.42
H12 2.43 -0.62 1.18 0.30 0.12 0.04
H13 2.85 -1.14 2.81 1.32 -0.88 1.04
H14 -0.22 0.50 1.49 -0.26 -0.53 -0.05
H15 -1.49 -0.71 1.67 -0.83 -0.22 -0.14
H16 0.83 -0.89 -0.38 0.09 -0.09 0.27
H17 -0.59 -3.00 0.09 -0.03 0.44 -0.06
H18 -1.58 -0.02 -1.58 -0.02 -0.26 0.03
H19 -0.89 3.33 -1.64 -0.01 -0.42 -0.21
H20 -1.76 2.01 -2.52 0.55 0.25 0.16
H21 -0.11 2.51 -2.96 0.46 -0.07 -0.45

Bond to hydrogen, length, relaxed length, force on H away from its neighbour:
C1–H11 1.06 1.09 1.16
C1–H12 1.09 1.09 0.03
C1–H13 1.03 1.09 1.89
C3–H14 1.11 1.09 -0.58
C3–H15 1.07 1.09 0.76
C4–H16 1.09 1.10 0.04
C5–H17 1.11 1.10 -0.39
N7–H18 1.01 1.01 0.05
C9–H19 1.10 1.09 -0.47
C9–H20 1.12 1.09 -0.62
C9–H21 1.06 1.08 0.62